Effects of one substituent (calculated, gas phase, 298.15 K, machine-learned potential, ±0.5 kcal/mol)

**Bond dissociation enthalpy**

| substituent | molecule | product | bond dissociation enthalpy (kcal/mol) |
| --- | --- | --- | --- |
| phenyl | CC(Cc1ccccc1)CC1CC1 | CC([CH]c1ccccc1)CC1CC1 + [H] | 88.4 |
| formyl | CC(CC=O)CC1CC1 | CC([CH]C=O)CC1CC1 + [H] | 90.3 |
| acetyl | CC(=O)CC(C)CC1CC1 | CC(=O)[CH]C(C)CC1CC1 + [H] | 92.0 |
| amino | CC(CN)CC1CC1 | CC([CH]N)CC1CC1 + [H] | 92.2 |
| acetamido | CC(=O)NCC(C)CC1CC1 | CC(=O)N[CH]C(C)CC1CC1 + [H] | 92.9 |
| methylthio | CSCC(C)CC1CC1 | CS[CH]C(C)CC1CC1 + [H] | 93.1 |
| cyano | CC(CC#N)CC1CC1 | CC([CH]C#N)CC1CC1 + [H] | 93.4 |
| methoxycarbonyl | COC(=O)CC(C)CC1CC1 | COC(=O)[CH]C(C)CC1CC1 + [H] | 93.7 |
| carbamoyl | CC(CC(N)=O)CC1CC1 | CC([CH]C(N)=O)CC1CC1 + [H] | 94.7 |
| hydroxy | CC(CO)CC1CC1 | CC([CH]O)CC1CC1 + [H] | 95.6 |
| methoxy | COCC(C)CC1CC1 | CO[CH]C(C)CC1CC1 + [H] | 95.6 |
| cyclopropyl | CC(CC1CC1)CC1CC1 | CC([CH]C1CC1)CC1CC1 + [H] | 97.1 |
| tert-butyl | CC(CC1CC1)CC(C)(C)C | CC([CH]C(C)(C)C)CC1CC1 + [H] | 97.1 |
| nitro | CC(CC1CC1)C[N+](=O)[O-] | CC([CH][N+](=O)[O-])CC1CC1 + [H] | 97.4 |
| methyl | CCC(C)CC1CC1 | C[CH]C(C)CC1CC1 + [H] | 98.3 |
| acetoxy | CC(=O)OCC(C)CC1CC1 | CC(=O)O[CH]C(C)CC1CC1 + [H] | 98.6 |
| isopropyl | CC(C)CC(C)CC1CC1 | CC(C)[CH]C(C)CC1CC1 + [H] | 98.6 |
| ethyl | CCCC(C)CC1CC1 | CC[CH]C(C)CC1CC1 + [H] | 98.6 |
| fluoro | CC(CF)CC1CC1 | CC([CH]F)CC1CC1 + [H] | 99.6 |
| H | CC(C)CC1CC1 | [CH2]C(C)CC1CC1 + [H] | 101.8 |

| substituent | molecule | product | bond dissociation enthalpy (kcal/mol) |
| --- | --- | --- | --- |
| tert-butyl | CC(C)(C)c1cccnc1N | CC(C)(C)c1[c]ccnc1N + [H] | 110.0 |
| acetyl | CC(=O)c1cccnc1N | CC(=O)c1[c]ccnc1N + [H] | 110.8 |
| isopropyl | CC(C)c1cccnc1N | CC(C)c1[c]ccnc1N + [H] | 111.1 |
| ethyl | CCc1cccnc1N | CCc1[c]ccnc1N + [H] | 111.5 |
| aminomethyl | NCc1cccnc1N | NCc1[c]ccnc1N + [H] | 111.9 |
| H | Nc1ccccn1 | Nc1c[c]ccn1 + [H] | 112.0 |
| hydroxymethyl | Nc1ncccc1CO | Nc1ncc[c]c1CO + [H] | 112.1 |
| cyclopropyl | Nc1ncccc1C1CC1 | Nc1ncc[c]c1C1CC1 + [H] | 112.2 |
| vinyl | C=Cc1cccnc1N | C=Cc1[c]ccnc1N + [H] | 112.3 |
| methoxy | COc1cccnc1N | COc1[c]ccnc1N + [H] | 112.4 |
| acetamido | CC(=O)Nc1cccnc1N | CC(=O)Nc1[c]ccnc1N + [H] | 112.7 |
| amino | Nc1cccnc1N | Nc1[c]ccnc1N + [H] | 112.7 |
| methoxycarbonyl | COC(=O)c1cccnc1N | COC(=O)c1[c]ccnc1N + [H] | 112.9 |
| mercapto | Nc1ncccc1S | Nc1ncc[c]c1S + [H] | 112.9 |
| bromo | Nc1ncccc1Br | Nc1ncc[c]c1Br + [H] | 113.2 |
| ethynyl | C#Cc1cccnc1N | C#Cc1[c]ccnc1N + [H] | 113.3 |
| cyano | N#Cc1cccnc1N | N#Cc1[c]ccnc1N + [H] | 113.8 |
| methylsulfonyl | CS(=O)(=O)c1cccnc1N | CS(=O)(=O)c1[c]ccnc1N + [H] | 114.4 |
| nitro | Nc1ncccc1[N+](=O)[O-] | Nc1ncc[c]c1[N+](=O)[O-] + [H] | 114.7 |
| fluoro | Nc1ncccc1F | Nc1ncc[c]c1F + [H] | 114.7 |

**Proton affinity**

| substituent | molecule | product | proton affinity (kcal/mol) |
| --- | --- | --- | --- |
| cyano | C#Cc1cc(C#N)n[nH]1 | C#Cc1cc(C#N)[nH+][nH]1 | 197.8 |
| fluoro | C#Cc1cc(F)n[nH]1 | C#Cc1cc(F)[nH+][nH]1 | 204.1 |
| methylsulfonyl | C#Cc1cc(S(C)(=O)=O)n[nH]1 | C#Cc1cc(S(C)(=O)=O)[nH+][nH]1 | 205.8 |
| formyl | C#Cc1cc(C=O)n[nH]1 | C#Cc1cc(C=O)[nH+][nH]1 | 205.9 |
| chloro | C#Cc1cc(Cl)n[nH]1 | C#Cc1cc(Cl)[nH+][nH]1 | 207.3 |
| bromo | C#Cc1cc(Br)n[nH]1 | C#Cc1cc(Br)[nH+][nH]1 | 208.3 |
| carboxy | C#Cc1cc(C(=O)O)n[nH]1 | C#Cc1cc(C(=O)O)[nH+][nH]1 | 208.7 |
| carbamoyl | C#Cc1cc(C(N)=O)n[nH]1 | C#Cc1cc(C(N)=O)[nH+][nH]1 | 209.8 |
| acetyl | C#Cc1cc(C(C)=O)n[nH]1 | C#Cc1cc(C(C)=O)[nH+][nH]1 | 210.2 |
| hydroxy | C#Cc1cc(O)n[nH]1 | C#Cc1cc(O)[nH+][nH]1 | 212.1 |
| methoxycarbonyl | C#Cc1cc(C(=O)OC)n[nH]1 | C#Cc1cc(C(=O)OC)[nH+][nH]1 | 212.6 |
| vinyl | C#Cc1cc(C=C)n[nH]1 | C#Cc1cc(C=C)[nH+][nH]1 | 215.4 |
| methoxy | C#Cc1cc(OC)n[nH]1 | C#Cc1cc(OC)[nH+][nH]1 | 216.2 |
| acetoxy | C#Cc1cc(OC(C)=O)n[nH]1 | C#Cc1cc(OC(C)=O)[nH+][nH]1 | 217.4 |
| ethyl | C#Cc1cc(CC)n[nH]1 | C#Cc1cc(CC)[nH+][nH]1 | 217.7 |
| isopropyl | C#Cc1cc(C(C)C)n[nH]1 | C#Cc1cc(C(C)C)[nH+][nH]1 | 218.6 |
| amino | C#Cc1cc(N)n[nH]1 | C#Cc1cc(N)[nH+][nH]1 | 218.9 |
| cyclopropyl | C#Cc1cc(C2CC2)n[nH]1 | C#Cc1cc(C2CC2)[nH+][nH]1 | 219.0 |
| aminomethyl | C#Cc1cc(CN)n[nH]1 | C#Cc1cc(CN)[nH+][nH]1 | 222.8 |
| dimethylamino | C#Cc1cc(N(C)C)n[nH]1 | C#Cc1cc(N(C)C)[nH+][nH]1 | 224.4 |